Calculated isomers (gas phase, 298.15 K):

C7H10O4 (±0.2 kcal/mol):

isomer	enthalpy above the lowest of these (kcal/mol)
O=C(O)C[C@H]1CC[C@H](O)C1=O	0.0
O=C(O)C[C@H]1CC[C@@H](O)C1=O	1.3

C13H11F5 (±0.8 kcal/mol):

isomer	enthalpy above the lowest of these (kcal/mol)
FC(F)[C@H]1CCC=C1c1ccc(C(F)(F)F)cc1	0.0
FC(F)C1=CCC[C@H]1c1ccc(C(F)(F)F)cc1	4.2
FC(F)/C(=C/c1ccc(C(F)(F)F)cc1)C1CC1	26.5

C8H13F2N3O3S2 (±0.3 kcal/mol):

isomer	enthalpy above the lowest of these (kcal/mol)
NS(=O)(=O)[C@H]1[C@H]2[C@H](CCN2/C=N/O)S[C@@H]1C(F)F	0.0
NS(=O)(=O)[C@H]1[C@H]2[C@H](CCN2/C=N\O)S[C@@H]1C(F)F	2.1
NS(=O)(=O)[C@H]1[C@H]2[C@H](CCN2/C=N/O)S[C@H]1C(F)F	2.6
NS(=O)(=O)[C@H]1[C@@H]2[C@H](CCN2/C=N\O)S[C@@H]1C(F)F	11.1

C8H12O2 (±0.5 kcal/mol):

isomer	enthalpy above the lowest of these (kcal/mol)
OCCCCc1ccco1	0.0
CC#CCCCCC(=O)O	2.1
C=C[C@H](CC1CC1)C(=O)O	2.2
CC#C[C@H](CCC)C(=O)O	4.3
C#CC[C@H](C(=O)O)C(C)C	5.4
COCCCc1ccco1	8.7
CC#CCCCOC(C)=O	9.5
CC#CCCCC(=O)OC	11.8